Calculated positions (Å), a relaxed molecule. Atoms in the order of the SMILES, hydrogens last

| atom | x (Å) | y (Å) | z (Å) |
| --- | --- | --- | --- |
| C1 | -2.919 | 1.999 | 0.224 |
| S2 | -1.227 | 2.106 | 0.835 |
| C3 | -0.588 | 0.618 | 0.178 |
| C4 | 0.426 | -0.047 | 0.734 |
| C5 | 1.048 | -1.256 | 0.108 |
| O6 | 0.291 | -1.657 | -1.015 |
| C7 | 2.470 | -0.951 | -0.308 |
| F8 | 3.025 | -2.104 | -0.858 |
| H9 | -3.404 | 2.937 | 0.477 |
| H10 | -3.454 | 1.177 | 0.693 |
| H11 | -2.923 | 1.881 | -0.857 |
| H12 | -1.023 | 0.271 | -0.751 |
| H13 | 0.851 | 0.283 | 1.675 |
| H14 | 1.080 | -2.066 | 0.848 |
| H15 | 0.781 | -2.359 | -1.449 |
| H16 | 2.481 | -0.178 | -1.075 |
| H17 | 3.084 | -0.656 | 0.542 |

SMILES: CS/C=C/[C@@H](O)CF